# Computed proton affinities (gas phase, 298.15 K, ±0.5 kcal/mol)

## N#Cc1nc(O)c[nH]1

{"ion_formed": "N#Cc1[nH]cc(O)[nH+]1", "atom": "N", "proton_affinity_kcal_per_mol": 207.0}
{"ion_formed": "[NH+]#Cc1nc(O)c[nH]1", "atom": "N", "proton_affinity_kcal_per_mol": 189.3}
{"ion_formed": "N#Cc1nc([OH2+])c[nH]1", "atom": "O", "proton_affinity_kcal_per_mol": 166.4}

## C=C(C)C=CCC=O

{"ion_formed": "C=C(C)C=CCC=[OH+]", "atom": "O", "proton_affinity_kcal_per_mol": 195.1}

## COc1ccc(Br)o1

{"ion_formed": "C[OH+]c1ccc(Br)o1", "atom": "O", "proton_affinity_kcal_per_mol": 176.0}

## COCC(=O)CCO

{"ion_formed": "COCC(=[OH+])CCO", "atom": "O", "proton_affinity_kcal_per_mol": 205.2}
{"ion_formed": "C[OH+]CC(=O)CCO", "atom": "O", "proton_affinity_kcal_per_mol": 201.7}